## Calculated bond dissociation enthalpies (gas phase, 298.15 K, some bonds left out, machine-learned potential, ±0.4 kcal/mol)

### O=C(CC1CO1)NO

| bond | radicals formed | bond dissociation enthalpy (kcal/mol) |
| --- | --- | --- |
| C-H | O=C(CC1[CH]O1)NO + hydrogen atom, [H] | 104.9 |
| C-H | O=C(C[C]1CO1)NO + hydrogen atom, [H] | 103.1 |
| C-H | O=C([CH]C1CO1)NO + hydrogen atom, [H] | 93.4 |
| C-C | [CH2]C(=O)NO + [CH]1CO1 | 93.3 |
| N-H | O=C(CC1CO1)[N]O + hydrogen atom, [H] | 87.2 |
| C-N | O=[C]CC1CO1 + [NH]O | 80.3 |
| O-H | [O]NC(=O)CC1CO1 + hydrogen atom, [H] | 80.2 |
| N-O | [NH]C(=O)CC1CO1 + hydroxyl radical, [OH] | 72.5 |

### O=[N+]([O-])CCCO

| bond | radicals formed | bond dissociation enthalpy (kcal/mol) |
| --- | --- | --- |
| O-H | [O]CCC[N+](=O)[O-] + hydrogen atom, [H] | 105.5 |
| C-H | O=[N+]([O-])C[CH]CO + hydrogen atom, [H] | 99.8 |
| C-H | O=[N+]([O-])[CH]CCO + hydrogen atom, [H] | 96.9 |
| C-H | O=[N+]([O-])CC[CH]O + hydrogen atom, [H] | 95.2 |
| C-O | [CH2]CC[N+](=O)[O-] + hydroxyl radical, [OH] | 95.1 |
| C-C | [CH2][N+](=O)[O-] + [CH2]CO | 91.6 |
| C-C | [CH2]C[N+](=O)[O-] + [CH2]O | 88.6 |
| C-N | O=[N+][O-] + [CH2]CCO | 62.9 |

### COC(=O)C(Cl)Cl

| bond | radicals formed | bond dissociation enthalpy (kcal/mol) |
| --- | --- | --- |
| C-O | methoxy radical, C[O] + O=[C]C(Cl)Cl | 100.4 |
| C-H | [CH2]OC(=O)C(Cl)Cl + hydrogen atom, [H] | 100.1 |
| C-O | methyl radical, [CH3] + [O]C(=O)C(Cl)Cl | 89.9 |
| C-H | COC(=O)[C](Cl)Cl + hydrogen atom, [H] | 88.4 |
| C-C | CO[C]=O + Cl[CH]Cl | 83.1 |
| C-Cl | COC(=O)[CH]Cl + chlorine atom, [Cl] | 70.0 |